Bonds broken and formed, computed (isolated molecules, 298.15 K, bond dissociation enthalpies in kJ/mol, from a machine-learned potential, ±1.7 kJ/mol)

N=CCS + methane (C) -> CC(=N)CS + hydrogen ([H][H]); broken C-H in N=CCS 407.8, C-H in methane (C) 438.0; formed C-C in CC(=N)CS 379.8, H-H in hydrogen ([H][H]) 435.4; ΔH 845.8 - 815.2 = 30.6 kJ/mol